## Conformers, calculated (isolated molecules, atoms numbered as in the SMILES, hydrogens last, ±0.1 kcal/mol)

### C(#C[C@]12CCNC[C@H]1CCSC2)n1cnnc1

{"conformer": "1", "shape": "C2 on C3 axial; C12 on C3 equatorial; C9 on C8 axial; C2 on C3 equatorial; C4 on C3 axial; C7 on C8 equatorial", "delta_e_kcal_per_mol": 0.00}
{"conformer": "2", "shape": "differs in other angles", "delta_e_kcal_per_mol": 5.90}

### CN(c1ccccc1)c1c[nH]c(C(=O)Nc2ccccn2)c1

{"conformer": "1", "shape": "C1-N2-C3-C4 175°; C1-N2-C9-C10 88°; N11-C12-C13-O14 -2°; C12-C13-N15-C16 179°; C13-N15-C16-C17 1°", "delta_e_kcal_per_mol": 0.00}
{"conformer": "2", "shape": "C1-N2-C3-C4 1°; C1-N2-C9-C10 -108°; N11-C12-C13-O14 -2°; C12-C13-N15-C16 180°; C13-N15-C16-C17 -1°", "delta_e_kcal_per_mol": 0.30}

### CC(C)(C)N1CC[C@H](F)CC1=O

{"conformer": "1", "shape": "C1-C2-N5-C6 -23°", "delta_e_kcal_per_mol": 0.00}
{"conformer": "2", "shape": "C1-C2-N5-C6 116°", "delta_e_kcal_per_mol": 1.80}